Geometry, calculated (isolated molecules, Å, at the energy minimum):

20
C9H6ClF3O
O 0.66 -1.74 1.28
F 0.27 -3.19 2.92
C 1.16 -2.74 2.04
H 0.21 -0.41 -3.21
Cl -0.83 1.94 -4.41
C -1.03 2.38 -1.75
F 1.49 -3.73 1.23
C -0.09 0.26 -2.42
F 2.23 -2.36 2.73
H -1.45 3.34 -2.01
H -0.50 1.27 2.03
C -0.87 2.01 -0.42
H 0.49 -1.06 -0.86
C -0.19 0.48 1.36
C 0.07 -0.10 -1.09
C -0.64 1.50 -2.74
C -0.32 0.77 -0.07
C 0.24 -0.62 1.98
H 0.28 -0.70 3.05
H -1.17 2.70 0.36

Structure: FC(F)(F)O/C=C\c1ccc(Cl)cc1

18
C6H11N
C 0.30 -0.23 -0.12
H 1.86 1.65 0.95
C 0.91 2.04 0.61
C -0.30 -2.54 -0.87
H -0.92 1.56 -0.29
C 0.04 1.19 0.05
H -1.53 -0.73 -1.03
H 1.26 -0.60 0.22
H -1.21 -4.31 -0.37
N -1.35 -3.33 -0.22
C -0.57 -1.09 -0.69
H -0.33 3.78 0.44
H 0.72 3.77 1.86
H -0.31 -2.79 -1.93
H 1.41 4.09 0.28
H 0.71 -2.77 -0.50
C 0.66 3.50 0.81
H -1.34 -3.17 0.78

Structure: C/C=C/C=C/CN

18
C6H11N
H -1.43 2.43 1.18
H -0.34 -2.97 0.87
C -0.33 0.83 0.45
C -1.04 1.96 0.29
H 0.09 0.37 -1.63
H -2.44 2.70 -1.15
H 0.97 -3.71 0.28
C 1.31 -1.77 0.84
H -0.20 0.48 1.47
H 2.38 -1.94 0.91
H 1.35 -1.59 -1.34
C 0.26 0.04 -0.61
H 1.04 -1.15 1.70
C 0.98 -1.09 -0.45
N 0.65 -3.07 1.01
C -1.36 2.65 -1.00
H -0.92 2.15 -1.86
H -0.99 3.68 -0.98

Structure: C/C=C\C=C/CN